Isomers of C14H24N4O4S (computed, gas phase, 298.15 K, machine-learned potential, ±0.3 kcal/mol)

isomer: enthalpy above the lowest of these (kcal/mol)
CN[C@]1(CO)C[C@H](OCc2nncs2)[C@H](C(=O)OC)N1C(C)C: 1.1
CN[C@]1(CO)C[C@H](OCc2nncs2)[C@@H](C(=O)OC)N1C(C)C: 0.2
CN[C@]1(CO)C[C@@H](OCc2nncs2)[C@@H](C(=O)OC)N1C(C)C: 0.0
CN[C@]1(CO)C[C@@H](OCc2nncs2)[C@H](C(=O)OC)N1C(C)C: 2.7